# Computed geometry (gas phase, Å, at the energy minimum)

## O=C(O/C=C/C(F)(F)F)n1ncc(F)n1, C6H3F4N3O2

18
O=C(O/C=C/C(F)(F)F)n1ncc(F)n1
C 1.58 -1.76 0.93
H 2.44 -1.17 0.65
H -2.67 3.88 -2.03
C 1.86 -3.06 1.61
O -2.11 -0.40 0.16
C 0.34 -1.36 0.70
C -0.55 3.21 -1.66
C -1.95 3.17 -1.66
F 0.22 4.16 -2.14
F 2.56 -2.88 2.73
C -1.13 0.20 -0.13
F 2.58 -3.86 0.82
N -0.04 2.14 -1.11
F 0.74 -3.72 1.93
N -2.31 2.04 -1.08
H -0.56 -1.91 0.96
O 0.15 -0.15 0.08
N -1.15 1.46 -0.77

Rotational constants (GHz): 1.629, 0.211, 0.193

## O=C(O/C=C/[C@@H]1CCCCN1)c1ccno1, C11H14N2O3

30
O=C(O/C=C/[C@@H]1CCCCN1)c1ccno1
C -1.63 -0.71 -2.04
H 0.16 -0.37 -4.15
H -2.53 -1.13 -1.59
N 0.01 1.07 -1.88
C 0.28 0.11 0.72
C -0.93 0.15 0.18
C -1.18 0.52 -1.25
H 0.34 1.86 -1.33
H 3.57 -0.24 4.82
N 0.73 -1.58 5.83
H 0.66 1.98 -3.63
O 2.57 0.33 2.12
C -0.25 1.52 -3.24
C 2.58 -0.63 4.94
H 1.21 0.33 0.23
H -0.84 -1.46 -1.98
H -2.16 -1.23 -4.07
H -1.05 2.28 -3.28
O 0.39 -0.29 2.05
C 1.58 -0.64 4.02
C -0.67 0.34 -4.10
C -1.89 -0.34 -3.50
H 2.39 -1.44 7.04
H -2.74 0.34 -3.56
C 1.59 -0.14 2.63
H -0.87 0.67 -5.12
O 0.47 -1.20 4.53
C 1.97 -1.24 6.07
H -2.01 1.24 -1.27
H -1.78 -0.11 0.79

Rotational constants (GHz): 1.911, 0.176, 0.165

## O=C(O/C=C/c1cccnc1)c1c[nH]cn1, C11H9N3O2

25
O=C(O/C=C/c1cccnc1)c1c[nH]cn1
H -2.52 -4.51 4.00
C -2.43 -2.75 2.82
N -0.30 -3.17 2.17
C 2.00 3.72 -3.27
N 2.92 2.78 -3.04
H 1.86 -0.21 -0.63
H 0.03 4.50 -2.94
N -1.99 -3.91 3.39
O -0.19 -0.87 0.65
H -0.61 2.63 -1.44
C 0.73 3.70 -2.72
C 2.56 1.78 -2.23
C -0.71 -4.12 2.97
H -0.14 -4.97 3.28
H -0.98 0.87 -0.16
H -3.41 -2.34 2.97
C -1.37 -2.31 2.07
C -0.09 0.26 -0.13
C 0.37 2.66 -1.88
C 1.31 1.65 -1.62
O -2.33 -0.34 1.19
H 2.31 4.52 -3.93
C -1.38 -1.08 1.28
H 3.31 1.02 -2.05
C 1.05 0.50 -0.76

Rotational constants (GHz): 2.286, 0.175, 0.163

## O=C(O/C=N/[C@@H]1Cc2ccccc21)[C@@H]1CC[C@H]2C[C@H]21, C16H17NO2

36
O=C(O/C=N/[C@@H]1Cc2ccccc21)[C@@H]1CC[C@H]2C[C@H]21
H -3.79 -0.64 -4.78
C 2.64 3.41 2.18
C -0.99 -2.42 -3.63
C -1.74 -1.25 -4.24
C 1.71 2.72 4.33
H 2.66 -0.97 2.70
H 0.07 -2.17 -3.57
C -2.00 -1.12 -1.82
H 2.28 4.73 3.82
C 1.65 1.44 3.80
C 2.21 3.71 3.47
H -0.90 -3.01 -1.51
C 2.59 2.11 1.66
H -2.82 -1.15 -1.10
O -0.60 -0.98 0.07
C -2.35 -0.45 -3.12
H 1.39 2.97 5.33
H -2.36 0.63 -3.16
C 0.38 -0.38 0.84
O -0.21 0.50 -1.60
H 1.78 -0.47 4.93
H 3.02 4.21 1.56
H -1.31 -0.75 -5.10
C 2.08 1.15 2.52
C -3.23 -1.22 -4.06
H -2.48 -3.19 -2.24
H -1.09 -3.34 -4.20
C -0.85 -0.41 -1.15
H 0.18 -0.16 4.22
C 1.77 -0.34 2.67
C 1.25 0.01 4.11
C -1.59 -2.56 -2.22
H 0.68 0.60 0.49
H -3.74 -2.11 -3.71
N 0.79 -1.01 1.84
H 2.93 1.90 0.66

Rotational constants (GHz): 1.053, 0.150, 0.139

## O=C(O/C=N/[C@@H]1Cc2ccccc21)[C@H]1CC[C@@H]2C[C@@H]21, C16H17NO2

36
O=C(O/C=N/[C@@H]1Cc2ccccc21)[C@H]1CC[C@@H]2C[C@@H]21
N -1.53 -1.22 -1.07
O -0.93 -0.11 0.79
H -1.88 -3.78 -3.09
H 3.31 -1.13 -4.06
C -0.63 -0.60 -0.45
C 0.04 0.63 1.42
H -1.16 4.36 1.97
O 1.12 0.85 0.94
C 0.55 3.33 3.01
H -2.91 3.53 3.56
C 0.24 -1.77 -2.89
C -1.20 -1.75 -2.38
H 0.39 -0.41 -0.78
C 2.44 -3.07 -3.86
H 1.32 0.09 -3.21
C 0.61 1.88 3.52
C -1.93 3.07 3.62
C 1.34 -3.85 -3.48
H 0.38 1.84 4.58
H 3.33 -3.56 -4.25
C -1.15 -3.32 -2.43
C 0.25 -3.16 -2.99
H 1.59 1.43 3.37
H 0.91 4.04 3.76
C -1.54 2.19 2.47
C -0.48 1.14 2.74
C 1.32 -0.99 -3.27
H -0.88 0.28 3.28
H -2.28 1.99 1.70
H 1.37 -4.93 -3.57
H -1.20 -3.77 -1.44
H -1.61 2.80 4.62
C 2.43 -1.68 -3.76
H -1.91 -1.33 -3.09
C -0.90 3.54 2.63
H 1.17 3.44 2.12

Rotational constants (GHz): 1.026, 0.154, 0.142

## O=C(O/C=N\O)[C@@H](Cl)n1nnnc1Br, C4H3BrClN5O3

17
O=C(O/C=N\O)[C@@H](Cl)n1nnnc1Br
N -1.54 2.48 0.83
Cl -0.67 -1.37 2.94
Br 1.03 1.80 1.78
C -0.68 1.55 1.17
O 0.75 0.62 -2.84
H -1.48 -1.65 0.76
C 0.60 -1.24 0.55
O 0.59 -0.63 -0.66
C -0.75 -0.99 1.22
O 1.47 -1.91 0.99
H 2.50 -1.42 -1.06
N -1.24 0.34 0.99
C 1.72 -0.77 -1.43
N 1.86 -0.17 -2.54
H 1.00 1.00 -3.68
N -2.50 0.54 0.53
N -2.66 1.81 0.44

Rotational constants (GHz): 0.524, 0.410, 0.368